## Acidities (calculated, gas phase, 298.15 K, from a machine-learned potential, ±0.5 kcal/mol)

### C=CCCC(N)CC=C

ion formed	atom	deprotonation enthalpy (kcal/mol)
C=CCCC([NH-])CC=C	N	387.6

### CC(=O)CCC(N)CN

ion formed	atom	deprotonation enthalpy (kcal/mol)
CC(=O)[CH-]CC(N)CN	C	357.4
[CH2-]C(=O)CCC(N)CN	C	360.3
CC(=O)CCC([NH-])CN	N	383.8
CC(=O)CCC(N)C[NH-]	N	386.9

### CC(CCN)CCC#N

ion formed	atom	deprotonation enthalpy (kcal/mol)
CC(C[CH-]C#N)CCN	C	371.8
CC(CC[NH-])CCC#N	N	383.6

### CC(CCN)CCCO

ion formed	atom	deprotonation enthalpy (kcal/mol)
CC(CCN)CCC[O-]	O	365.4

### CCC(CN)CCO

ion formed	atom	deprotonation enthalpy (kcal/mol)
CCC(CN)CC[O-]	O	370.9

### CCC(O)CCF

ion formed	atom	deprotonation enthalpy (kcal/mol)
CCC([O-])CCF	O	367.4